## Computed conformers (gas phase, atoms numbered as in the SMILES, hydrogens last, machine-learned potential, ±0.004 eV)

### C[Si](C)(CCN[C@@H]1CN[C@H]2NCC[C@@H]21)c1oc(NCNN)cc1F

| conformer | shape | ΔE (eV) |
| --- | --- | --- |
| 1 | C1-Si2-C4-C5 -61°; Si2-C4-C5-N6 -78°; C4-C5-N6-C7 169°; C5-N6-C7-C8 -75°; C1-Si2-C15-O16 40°; hydrogen bond N18-H···N9 2.05 Å | 0.000 |
| 2 | C1-Si2-C4-C5 -171°; Si2-C4-C5-N6 175°; C4-C5-N6-C7 177°; C5-N6-C7-C8 -72°; C1-Si2-C15-O16 -168° | 0.266 |

### Fc1ccc(CC[C@@H](Br)OC(F)(F)F)cc1

| conformer | shape | ΔE (eV) |
| --- | --- | --- |
| 1 | C4-C5-C6-C7 -106°; C5-C6-C7-C8 58°; C6-C7-C8-Br9 63°; C7-C8-O10-C11 145°; C8-O10-C11-F12 178° | 0.000 |
| 2 | C4-C5-C6-C7 116°; C5-C6-C7-C8 -65°; C6-C7-C8-Br9 171°; C7-C8-O10-C11 150°; C8-O10-C11-F12 -64° | 0.011 |
| 3 | C4-C5-C6-C7 92°; C5-C6-C7-C8 -178°; C6-C7-C8-Br9 175°; C7-C8-O10-C11 144°; C8-O10-C11-F12 -62° | 0.040 |
| 4 | C4-C5-C6-C7 90°; C5-C6-C7-C8 -176°; C6-C7-C8-Br9 -65°; C7-C8-O10-C11 145°; C8-O10-C11-F12 60° | 0.045 |
| 5 | C4-C5-C6-C7 61°; C5-C6-C7-C8 73°; C6-C7-C8-Br9 172°; C7-C8-O10-C11 149°; C8-O10-C11-F12 -57° | 0.091 |

### O/C=C/C=N/C(F)(F)F

| conformer | shape | ΔE (eV) |
| --- | --- | --- |
| 1 | H10-O1-C2-C3 0°; C2-C3-C4-N5 -180°; C4-N5-C6-F7 180° | 0.000 |
| 2 | H10-O1-C2-C3 180°; C2-C3-C4-N5 180°; C4-N5-C6-F7 -180° | 0.050 |
| 3 | H10-O1-C2-C3 0°; C2-C3-C4-N5 1°; C4-N5-C6-F7 60° | 0.103 |

### O/C=C/C=N\C(F)(F)F

| conformer | shape | ΔE (eV) |
| --- | --- | --- |
| 1 | H10-O1-C2-C3 0°; C2-C3-C4-N5 180°; C4-N5-C6-F7 60° | 0.000 |
| 2 | H10-O1-C2-C3 -180°; C2-C3-C4-N5 -180°; C4-N5-C6-F7 61° | 0.057 |

### O=C(/C=C/[C@@H](O)CCO)CCO

| conformer | shape | ΔE (eV) |
| --- | --- | --- |
| 1 | O1-C2-C3-C4 0°; C3-C4-C5-O6 -6°; C4-C5-O6-H16 -71°; C4-C5-C7-C8 173°; C5-C7-C8-O9 -63°; hydrogen bond O12-H···O1 2.13 Å | 0.000 |
| 2 | O1-C2-C3-C4 -177°; C3-C4-C5-O6 133°; C4-C5-O6-H16 79°; C4-C5-C7-C8 -50°; C5-C7-C8-O9 -54°; hydrogen bond O6-H···O9 1.99 Å; hydrogen bond O12-H···O1 2.14 Å | 0.008 |
| 3 | O1-C2-C3-C4 178°; C3-C4-C5-O6 -8°; C4-C5-O6-H16 -57°; C4-C5-C7-C8 -175°; C5-C7-C8-O9 -53°; hydrogen bond O12-H···O1 2.15 Å | 0.023 |
| 4 | O1-C2-C3-C4 -1°; C3-C4-C5-O6 132°; C4-C5-O6-H16 -60°; C4-C5-C7-C8 66°; C5-C7-C8-O9 58°; hydrogen bond O12-H···O1 2.16 Å | 0.053 |
| 5 | O1-C2-C3-C4 -174°; C3-C4-C5-O6 125°; C4-C5-O6-H16 -54°; C4-C5-C7-C8 69°; C5-C7-C8-O9 -74°; hydrogen bond O12-H···O9 1.95 Å | 0.065 |

### O=C(/C=C\[C@@H](O)CCO)CCO

| conformer | shape | ΔE (eV) |
| --- | --- | --- |
| 1 | O1-C2-C3-C4 55°; C3-C4-C5-O6 116°; C4-C5-O6-H16 -73°; C4-C5-C7-C8 63°; C5-C7-C8-O9 61°; hydrogen bond O6-H···O12 2.28 Å; hydrogen bond O9-H···O1 2.02 Å | 0.000 |
| 2 | O1-C2-C3-C4 -17°; C3-C4-C5-O6 68°; C4-C5-O6-H16 -70°; C4-C5-C7-C8 -70°; C5-C7-C8-O9 172°; hydrogen bond O6-H···O1 1.94 Å; hydrogen bond O12-H···O1 2.19 Å | 0.043 |
| 3 | O1-C2-C3-C4 14°; C3-C4-C5-O6 157°; C4-C5-O6-H16 168°; C4-C5-C7-C8 167°; C5-C7-C8-O9 60°; hydrogen bond O6-H···O9 1.97 Å | 0.055 |
| 4 | O1-C2-C3-C4 178°; C3-C4-C5-O6 126°; C4-C5-O6-H16 -64°; C4-C5-C7-C8 62°; C5-C7-C8-O9 59°; hydrogen bond O12-H···O1 2.15 Å | 0.110 |
| 5 | O1-C2-C3-C4 13°; C3-C4-C5-O6 150°; C4-C5-O6-H16 72°; C4-C5-C7-C8 170°; C5-C7-C8-O9 179°; hydrogen bond O12-H···O1 2.17 Å | 0.128 |